Geometry and vibrations, computed (isolated molecules, Å, at the energy minimum)

**C=C[C@@H](CC)N/C=C/OC(C)=O, C9H15NO2**

27
C9H15NO2
C 0.27 0.71 -1.33
H -0.14 -3.06 4.86
H 0.23 -0.44 -3.88
H 0.51 2.36 -2.67
H -0.08 -1.03 0.79
H 0.47 -0.37 -1.34
N 1.10 1.29 -0.29
H -0.28 -1.31 5.15
H -3.15 0.18 -0.79
H -1.51 1.97 -1.03
C 0.24 -2.08 4.59
C 0.03 -1.85 3.12
C -2.10 -0.04 -0.96
C -1.20 0.93 -1.09
O 0.62 -0.70 2.74
H 1.80 1.17 -2.74
H -1.05 0.78 -3.83
O -0.59 -2.57 2.38
H 0.40 1.06 -4.80
H -1.82 -1.08 -1.01
H 1.55 1.41 1.75
H 1.15 2.30 -0.34
C 1.03 0.81 1.02
C 0.47 -0.34 1.40
C 0.03 0.64 -3.86
H 1.30 -2.01 4.83
C 0.71 1.29 -2.67

Frequencies (harmonic, cm-1): 26, 41, 54, 61, 77, 94, 110, 171, 197, 226, 235, 296, 317, 349, 379, 418, 433, 514, 525, 602, 635, 668, 712, 777, 784, 886, 934, 944, 946, 960, 1007, 1013, 1024, 1038, 1070, 1103, 1133, 1168, 1196, 1232, 1286, 1286, 1312, 1318, 1320, 1345, 1348, 1384, 1410, 1420, 1462, 1482, 1488, 1497, 1506, 1512, 1515, 1692, 1737, 1799, 3015, 3032, 3042, 3066, 3080, 3116, 3128, 3128, 3142, 3142, 3183, 3190, 3234, 3275, 3585
Zero-point energy: 603.1 kJ/mol
Entropy at 298.15 K (vibrations below 60 cm^-1 counted as 60): 507.0 J/(mol K)
Rotational constants (GHz): 1.997, 0.385, 0.350

**C=C[C@@H](CC)N/C=C\OC(C)=O, C9H15NO2**

27
C9H15NO2
H 0.18 1.35 -4.09
H -1.45 0.74 -4.39
O -0.39 0.01 2.61
C -1.93 -0.72 4.22
H -1.99 -1.08 5.24
H 1.64 0.48 2.93
H -0.83 0.27 0.26
C 0.37 0.48 -1.43
H 0.27 -1.72 -1.35
C 2.19 -1.15 -1.98
H 2.87 -0.35 -2.22
C 0.94 -0.90 -1.59
C -0.55 0.59 -3.80
C -0.52 -0.32 3.92
C 0.87 0.43 2.19
H -2.26 -1.50 3.53
O 0.38 -0.29 4.71
H -1.28 1.67 -2.07
C 1.02 0.75 0.90
H 2.57 -2.16 -2.06
H -0.14 -0.38 -4.05
H 1.99 1.07 0.56
C -0.86 0.69 -2.31
H 1.13 1.21 -1.72
H -1.62 -0.06 -2.04
H -2.59 0.14 4.09
N -0.00 0.77 -0.05

Frequencies (harmonic, cm-1): 24, 29, 49, 60, 73, 94, 106, 150, 178, 216, 244, 279, 332, 370, 408, 426, 500, 532, 603, 630, 649, 686, 724, 733, 784, 887, 905, 940, 949, 958, 994, 1015, 1030, 1058, 1070, 1087, 1125, 1166, 1188, 1201, 1262, 1275, 1291, 1315, 1327, 1342, 1378, 1395, 1411, 1420, 1462, 1481, 1488, 1489, 1498, 1507, 1515, 1690, 1739, 1811, 3016, 3030, 3041, 3066, 3081, 3114, 3126, 3129, 3141, 3143, 3184, 3209, 3234, 3277, 3560
Zero-point energy: 603.5 kJ/mol
Entropy at 298.15 K (vibrations below 60 cm^-1 counted as 60): 508.0 J/(mol K)
Rotational constants (GHz): 1.920, 0.354, 0.326